## Tautomeric equilibria (computed, isolated molecules, 298.15 K, from a machine-learned potential, ±0.02 eV)

tautomer A,tautomer B,ΔH (A to B) (eV),ΔG (A to B) (eV)
COC(=O)CC(O)=C=[N+]([O-])O,COC(=O)CC(=O)C[N+](=O)[O-],-1.962,-1.940
COC(=O)CC(=O)C=[N+]([O-])O,COC(=O)CC(=O)C[N+](=O)[O-],-0.195,-0.220
COC(O)=CC(=O)C=[N+]([O-])O,COC(=O)CC(=O)C[N+](=O)[O-],-0.413,-0.489
COC(=O)CC(O)=C[N+](=O)[O-],COC(=O)CC(=O)C[N+](=O)[O-],-0.017,-0.046
COC(O)=CC(O)=C[Si](C)(C)C,COC(=O)CC(=O)C[Si](C)(C)C,-1.262,-1.280
COC(=O)CC(O)=C[Si](C)(C)C,COC(=O)CC(=O)C[Si](C)(C)C,-0.387,-0.385
COC(=O)C=C(O)C[Si](C)(C)C,COC(=O)CC(=O)C[Si](C)(C)C,0.072,0.051
COCC(O)=CC#N,COCC(=O)CC#N,-0.122,-0.135
COC=C(O)CC#N,COCC(=O)CC#N,-0.247,-0.247